Effects of one substituent (calculated, isolated molecules, 298.15 K, ±2 kJ/mol)

**Bond dissociation enthalpy**

substituent: molecule | product | bond dissociation enthalpy (kJ/mol)
methyl: CC1CCN(S)CC1 | CC1C[CH]N(S)CC1 + [H] | 372.4
cyclopropyl: SN1CCC(C2CC2)CC1 | SN1[CH]CC(C2CC2)CC1 + [H] | 384.6
trifluoromethyl: FC(F)(F)C1CCN(S)CC1 | FC(F)(F)C1C[CH]N(S)CC1 + [H] | 385.5
acetyl: CC(=O)C1CCN(S)CC1 | CC(=O)C1C[CH]N(S)CC1 + [H] | 390.9
carbamoyl: NC(=O)C1CCN(S)CC1 | NC(=O)C1C[CH]N(S)CC1 + [H] | 391.3
aminomethyl: NCC1CCN(S)CC1 | NCC1C[CH]N(S)CC1 + [H] | 391.4
hydroxy: OC1CCN(S)CC1 | OC1C[CH]N(S)CC1 + [H] | 391.4
methoxy: COC1CCN(S)CC1 | COC1C[CH]N(S)CC1 + [H] | 391.5
ethynyl: C#CC1CCN(S)CC1 | C#CC1C[CH]N(S)CC1 + [H] | 391.6
dimethylamino: CN(C)C1CCN(S)CC1 | CN(C)C1C[CH]N(S)CC1 + [H] | 391.6
acetamido: CC(=O)NC1CCN(S)CC1 | CC(=O)NC1C[CH]N(S)CC1 + [H] | 391.7
isopropyl: CC(C)C1CCN(S)CC1 | CC(C)C1C[CH]N(S)CC1 + [H] | 391.7
methoxycarbonyl: COC(=O)C1CCN(S)CC1 | COC(=O)C1C[CH]N(S)CC1 + [H] | 391.8
amino: NC1CCN(S)CC1 | NC1C[CH]N(S)CC1 + [H] | 391.9
carboxy: O=C(O)C1CCN(S)CC1 | O=C(O)C1C[CH]N(S)CC1 + [H] | 391.9
methylthio: CSC1CCN(S)CC1 | CSC1C[CH]N(S)CC1 + [H] | 391.9
formyl: O=CC1CCN(S)CC1 | O=CC1C[CH]N(S)CC1 + [H] | 392.0
mercapto: SC1CCN(S)CC1 | SC1C[CH]N(S)CC1 + [H] | 392.0
ethyl: CCC1CCN(S)CC1 | CCC1C[CH]N(S)CC1 + [H] | 392.1
tert-butyl: CC(C)(C)C1CCN(S)CC1 | CC(C)(C)C1C[CH]N(S)CC1 + [H] | 392.1
H: SN1CCCCC1 | SN1[CH]CCCC1 + [H] | 392.2
bromo: SN1CCC(Br)CC1 | SN1[CH]CC(Br)CC1 + [H] | 392.2
chloro: SN1CCC(Cl)CC1 | SN1[CH]CC(Cl)CC1 + [H] | 392.3
phenyl: SN1CCC(c2ccccc2)CC1 | SN1[CH]CC(c2ccccc2)CC1 + [H] | 392.3
nitro: O=[N+]([O-])C1CCN(S)CC1 | O=[N+]([O-])C1C[CH]N(S)CC1 + [H] | 392.3
benzyl: SN1CCC(Cc2ccccc2)CC1 | SN1[CH]CC(Cc2ccccc2)CC1 + [H] | 392.6
hydroxymethyl: OCC1CCN(S)CC1 | OCC1C[CH]N(S)CC1 + [H] | 392.8
cyano: N#CC1CCN(S)CC1 | N#CC1C[CH]N(S)CC1 + [H] | 393.0
acetoxy: CC(=O)OC1CCN(S)CC1 | CC(=O)OC1C[CH]N(S)CC1 + [H] | 393.1
methylsulfonyl: CS(=O)(=O)C1CCN(S)CC1 | CS(=O)(=O)C1C[CH]N(S)CC1 + [H] | 393.6
fluoro: FC1CCN(S)CC1 | FC1C[CH]N(S)CC1 + [H] | 393.8
vinyl: C=CC1CCN(S)CC1 | C=CC1C[CH]N(S)CC1 + [H] | 394.0

4-aminophenyl: C=CC(C=O)OC(=O)Cc1ccc(N)cc1 | C=C[C](C=O)OC(=O)Cc1ccc(N)cc1 + [H] | 325.3
H: C=CC(C=O)OC(C)=O | C=C[C](C=O)OC(C)=O + [H] | 327.4
propynyl: C=CC(C=O)OC(=O)CC#CC | C=C[C](C=O)OC(=O)CC#CC + [H] | 328.2
hydroxymethyl: C=CC(C=O)OC(=O)CCO | C=C[C](C=O)OC(=O)CCO + [H] | 329.4
2-hydroxyethyl: C=CC(C=O)OC(=O)CCCO | C=C[C](C=O)OC(=O)CCCO + [H] | 332.4
propargyl: C#CCCC(=O)OC(C=C)C=O | C#CCCC(=O)O[C](C=C)C=O + [H] | 333.7

**Deprotonation enthalpy**

substituent: molecule | product | deprotonation enthalpy (kJ/mol)
nitro: CSCCCC[N+](=O)[O-] | CSCCC[CH-][N+](=O)[O-] | 1473.9
peroxycarboxy: CSCCCCC(=O)OO | CSCCC[CH-]C(=O)OO | 1494.5
formyl: CSCCCCC=O | CSCCC[CH-]C=O | 1504.3
acetyl: CSCCCCC(C)=O | CSCCC[CH-]C(C)=O | 1512.2
carboxy: CSCCCCC(=O)O | CSCCC[CH-]C(=O)O | 1528.0
methylsulfonyl: CSCCCCS(C)(=O)=O | CSCCC[CH-]S(C)(=O)=O | 1529.3
methoxycarbonyl: COC(=O)CCCCSC | COC(=O)[CH-]CCCSC | 1536.7
carbamoyl: CSCCCCC(N)=O | CSCCC[CH-]C(N)=O | 1544.6
cyano: CSCCCCC#N | CSCCC[CH-]C#N | 1550.6